Calculated reaction enthalpies from bond strengths (isolated molecules, 298.15 K, bond dissociation enthalpies in kJ/mol, ±2 kJ/mol):

C#Cc1cc2ccc(N(C)C)cc2o1 + ammonia (N) -> aminoacetylene (C#CN) + CN(C)c1ccc2ccoc2c1
Broken: C-C in C#Cc1cc2ccc(N(C)C)cc2o1 614.0, N-H in ammonia (N) 448.6
Formed: C-N in aminoacetylene (C#CN) 505.5, C-H in CN(C)c1ccc2ccoc2c1 500.1
ΔH = 1062.6 - 1005.6 = 57.0 kJ/mol

C#Cc1cc2ccc(O)cc2o1 + chloromethane (CCl) -> propyne (C#CC) + Oc1ccc2cc(Cl)oc2c1
Broken: C-C in C#Cc1cc2ccc(O)cc2o1 613.4, C-Cl in chloromethane (CCl) 349.7
Formed: C-C in propyne (C#CC) 528.0, C-Cl in Oc1ccc2cc(Cl)oc2c1 424.4
ΔH = 963.1 - 952.4 = 10.7 kJ/mol